Relaxed molecules, computed positions (Å). Atoms in no particular order

| atom | x (Å) | y (Å) | z (Å) |
| --- | --- | --- | --- |
| H1 | 2.512 | -1.650 | -0.749 |
| H2 | -1.630 | -0.467 | 4.399 |
| C3 | -1.526 | 0.328 | -2.514 |
| H4 | 0.073 | -0.636 | 4.882 |
| H5 | 0.702 | 1.254 | 0.929 |
| O6 | 0.974 | -0.090 | 2.455 |
| C7 | -1.754 | -0.317 | -1.300 |
| C8 | -2.669 | 0.886 | -3.313 |
| H9 | -3.057 | 1.795 | -2.851 |
| H10 | -2.357 | 1.135 | -4.326 |
| H11 | -2.769 | -0.432 | -0.939 |
| H12 | 1.410 | -1.882 | 0.599 |
| C13 | 0.620 | -0.677 | -0.976 |
| H14 | 3.270 | -0.386 | 1.240 |
| H15 | 1.863 | 0.072 | -2.558 |
| C16 | 0.849 | -0.038 | -2.194 |
| O17 | -0.843 | 1.237 | 2.640 |
| H18 | -0.588 | -1.718 | 3.665 |
| C19 | -0.228 | 0.271 | 2.992 |
| C20 | -0.698 | -0.811 | -0.544 |
| H21 | -0.007 | 0.941 | -3.897 |
| H22 | 2.900 | 0.696 | -0.101 |
| H23 | -0.901 | -1.311 | 0.396 |
| Br24 | 2.444 | 2.249 | 2.363 |
| H25 | -3.490 | 0.173 | -3.373 |
| C26 | -0.630 | -0.702 | 4.054 |
| C27 | 1.768 | -1.151 | -0.126 |
| C28 | 2.463 | -0.001 | 0.615 |
| C29 | 1.503 | 0.775 | 1.481 |
| C30 | -0.208 | 0.454 | -2.951 |

Bonds of each atom but hydrogen, with their lengths:
C3: C7 1.393, C8 1.502, C30 1.394
O6: C19 1.365, C29 1.406
C7: C3 1.393, H11 1.083, C20 1.389
C8: C3 1.502, H9 1.091, H10 1.089, H25 1.089
C13: C16 1.394, C20 1.393, C27 1.505
C16: C13 1.394, H15 1.083, C30 1.390
O17: C19 1.198
C19: O6 1.365, O17 1.198, C26 1.495
C20: C7 1.389, C13 1.393, H23 1.084
Br24: C29 1.959
C26: H2 1.084, H4 1.088, H18 1.089, C19 1.495
C27: H1 1.091, H12 1.090, C13 1.505, C28 1.534
C28: H14 1.091, H22 1.091, C27 1.534, C29 1.508
C29: H5 1.084, O6 1.406, Br24 1.959, C28 1.508
C30: C3 1.394, C16 1.390, H21 1.083

Double bond: O17=C19
Aromatic bonds: C3:C7, C3:C30, C7:C20, C13:C16, C13:C20, C16:C30

SMILES: CC(=O)O[C@@H](Br)CCc1ccc(C)cc1

Atoms in the order of the SMILES: C26, C19, O17, O6, C29, Br24, C28, C27, C13, C16, C30, C3, C8, C7, C20

| atom | x (Å) | y (Å) | z (Å) |
| --- | --- | --- | --- |
| C1 | 0.955 | 0.006 | -0.435 |
| H2 | -0.123 | -0.585 | 1.921 |
| H3 | -2.395 | 3.276 | 0.357 |
| H4 | 0.018 | -3.176 | 0.239 |
| C5 | 2.208 | 0.178 | -2.578 |
| H6 | 1.021 | -1.904 | 2.219 |
| S7 | 0.920 | 2.228 | 1.287 |
| C8 | -1.048 | 1.611 | -0.218 |
| O9 | 1.470 | -0.818 | 0.604 |
| H10 | -2.200 | -1.223 | 1.064 |
| H11 | 2.927 | 0.925 | -0.746 |
| H12 | 3.063 | 0.496 | -3.157 |
| C13 | 0.211 | 1.191 | 0.112 |
| H14 | 1.413 | -0.337 | -3.102 |
| C15 | -0.440 | -2.312 | 0.709 |
| C16 | 0.465 | -1.377 | 1.445 |
| C17 | -1.440 | 2.788 | 0.477 |
| S18 | -2.936 | -3.094 | -0.213 |
| C19 | -0.470 | 3.231 | 1.329 |
| H20 | -1.665 | 1.091 | -0.937 |
| C21 | -1.753 | -2.098 | 0.608 |
| H22 | -2.081 | -4.031 | -0.638 |
| H23 | -0.500 | 4.085 | 1.983 |
| C24 | 2.130 | 0.412 | -1.270 |
| H25 | 0.250 | -0.559 | -1.055 |

Bonds of each atom but hydrogen, with their lengths:
C1: O9 1.423, C13 1.502, C24 1.498, H25 1.096
C5: H12 1.080, H14 1.083, C24 1.331
S7: C13 1.720, C19 1.715
C8: C13 1.368, C17 1.422, H20 1.081
O9: C1 1.423, C16 1.425
C13: C1 1.502, S7 1.720, C8 1.368
C15: H4 1.085, C16 1.495, C21 1.334
C16: H2 1.095, H6 1.089, O9 1.425, C15 1.495
C17: H3 1.079, C8 1.422, C19 1.365
S18: C21 1.751, H22 1.338
C19: S7 1.715, C17 1.365, H23 1.076
C21: H10 1.083, C15 1.334, S18 1.751
C24: C1 1.498, C5 1.331, H11 1.083

Double bonds: C5=C24, C15=C21
Aromatic bonds: S7:C13, S7:C19, C8:C13, C8:C17, C17:C19

SMILES: C=C[C@@H](OC/C=C/S)c1cccs1

Atoms in the order of the SMILES: C5, C24, C1, O9, C16, C15, C21, S18, C13, C8, C17, C19, S7